**Computed geometry and vibrations (isolated molecules, Å, at the energy minimum)**

**O=C(NCCl)[C@@H](CF)[N+](=O)[O-], C4H6ClFN2O3**

17
C4H6ClFN2O3
O 0.25 0.18 1.75
C 0.28 0.03 0.55
N 1.34 0.36 -0.23
C 2.56 0.78 0.36
Cl 3.65 -0.60 0.73
C -0.92 -0.58 -0.19
C -2.15 -0.56 0.67
F -3.14 -1.27 0.02
N -1.15 0.16 -1.48
O -1.97 1.05 -1.51
O -0.43 -0.17 -2.42
H 1.33 0.09 -1.20
H 2.35 1.27 1.31
H 3.11 1.43 -0.31
H -0.67 -1.59 -0.49
H -1.93 -1.04 1.62
H -2.51 0.45 0.84

Harmonic vibrations (cm^-1): 35, 52, 65, 73, 115, 161, 176, 295, 311, 327, 374, 459, 550, 572, 595, 671, 706, 733, 809, 882, 927, 1039, 1061, 1074, 1109, 1168, 1226, 1270, 1282, 1302, 1336, 1349, 1398, 1432, 1484, 1503, 1568, 1626, 1771, 3107, 3114, 3129, 3173, 3204, 3594
Zero-point energy: 74.6 kcal/mol
Entropy at 298.15 K (vibrations below 60 cm^-1 counted as 60): 449.6 J/(mol K)
Rotational constants (GHz): 1.771, 0.484, 0.425

**CC(=O)NC[C@@](C)(CP(C)C)c1ccccc1[C@@H](F)CO, C16H25FNO2P**

46
C16H25FNO2P
C 1.59 -4.65 1.13
C 0.46 -3.65 1.20
O -0.21 -3.50 2.21
N 0.26 -2.92 0.06
C -0.84 -2.00 -0.10
C -0.42 -0.61 -0.61
C 0.30 -0.86 -1.95
C -1.73 0.17 -0.88
P -2.78 0.53 0.61
C -4.24 1.17 -0.31
C -2.09 2.14 1.17
C 0.45 0.15 0.40
C 0.56 -0.33 1.71
C 1.27 0.34 2.69
C 1.91 1.53 2.39
C 1.82 2.03 1.11
C 1.10 1.37 0.11
C 1.09 2.07 -1.23
F 0.91 3.45 -1.03
C 2.39 1.92 -1.98
O 2.34 2.54 -3.25
H 2.21 -4.54 0.24
H 2.21 -4.53 2.02
H 1.16 -5.65 1.15
H 0.82 -3.15 -0.73
H -1.55 -2.40 -0.82
H -1.36 -1.94 0.85
H 1.31 -1.24 -1.79
H 0.39 0.02 -2.58
H -0.26 -1.60 -2.53
H -2.35 -0.43 -1.55
H -1.53 1.11 -1.39
H -4.73 0.36 -0.83
H -3.95 1.94 -1.03
H -4.94 1.60 0.40
H -2.82 2.60 1.84
H -1.90 2.82 0.34
H -1.17 1.99 1.73
H 0.06 -1.25 2.00
H 1.31 -0.07 3.69
H 2.47 2.07 3.15
H 2.29 2.98 0.86
H 0.26 1.76 -1.86
H 3.20 2.33 -1.36
H 2.60 0.86 -2.15
H 2.12 3.46 -3.10

Harmonic vibrations (cm^-1): 34, 41, 46, 55, 58, 61, 69, 86, 104, 120, 140, 166, 181, 196, 204, 210, 217, 229, 249, 256, 279, 280, 293, 304, 334, 339, 375, 386, 400, 433, 466, 472, 519, 525, 547, 561, 603, 628, 639, 643, 683, 716, 726, 749, 770, 781, 794, 834, 846, 867, 889, 899, 907, 917, 945, 962, 969, 984, 994, 1008, 1019, 1048, 1060, 1072, 1081, 1095, 1113, 1123, 1132, 1141, 1172, 1188, 1201, 1223, 1241, 1254, 1259, 1280, 1293, 1317, 1320, 1331, 1334, 1340, 1386, 1390, 1398, 1408, 1418, 1431, 1456, 1466, 1469, 1477, 1479, 1481, 1483, 1494, 1496, 1512, 1513, 1528, 1540, 1562, 1620, 1650, 1746, 3012, 3019, 3021, 3024, 3027, 3029, 3055, 3069, 3095, 3105, 3107, 3125, 3125, 3133, 3136, 3144, 3145, 3151, 3168, 3184, 3195, 3207, 3224, 3657, 3830
Zero-point energy: 244.5 kcal/mol
Entropy at 298.15 K (vibrations below 60 cm^-1 counted as 60): 680.0 J/(mol K)
Rotational constants (GHz): 0.315, 0.220, 0.183

**CC(C)(c1nccs1)S(C)(=O)=O, C7H11NO2S2**

23
C7H11NO2S2
C -2.18 -0.46 0.07
C -0.72 -0.13 0.38
C -0.60 0.56 1.74
C -0.08 0.69 -0.70
N 0.99 1.41 -0.51
C 1.37 2.03 -1.67
C 0.57 1.79 -2.75
S -0.70 0.74 -2.31
S 0.11 -1.75 0.44
C 1.78 -1.41 0.92
O 0.13 -2.27 -0.89
O -0.51 -2.51 1.49
H -2.28 -1.02 -0.86
H -2.74 0.47 -0.01
H -2.60 -1.06 0.88
H 0.42 0.85 1.94
H -0.96 -0.11 2.52
H -1.21 1.46 1.73
H 2.24 2.66 -1.67
H 0.67 2.18 -3.75
H 2.29 -2.37 0.81
H 2.20 -0.66 0.26
H 1.80 -1.09 1.96

Harmonic vibrations (cm^-1): 31, 60, 100, 173, 196, 221, 234, 242, 264, 291, 298, 309, 327, 357, 432, 468, 512, 546, 571, 639, 665, 716, 742, 778, 789, 895, 905, 928, 973, 975, 980, 1031, 1079, 1092, 1156, 1176, 1202, 1225, 1290, 1351, 1356, 1363, 1401, 1420, 1454, 1456, 1466, 1488, 1496, 1510, 1520, 1532, 3049, 3053, 3068, 3130, 3132, 3146, 3156, 3172, 3190, 3233, 3266
Zero-point energy: 111.9 kcal/mol
Entropy at 298.15 K (vibrations below 60 cm^-1 counted as 60): 460.4 J/(mol K)
Rotational constants (GHz): 1.324, 0.575, 0.555

**FC(F)(F)OC1(Br)CCCC1, C6H8BrF3O**

19
C6H8BrF3O
F -2.28 -0.34 -1.98
C -1.46 0.69 -2.14
F -2.12 1.66 -2.75
F -0.47 0.29 -2.95
O -0.99 1.19 -0.98
C -0.52 0.33 0.03
Br -2.06 -0.25 1.14
C 0.27 -0.90 -0.39
C 1.00 -1.30 0.89
C 1.17 -0.00 1.72
C 0.44 1.09 0.92
H 0.99 -0.56 -1.15
H -0.34 -1.68 -0.82
H 1.96 -1.77 0.66
H 0.41 -2.03 1.44
H 2.21 0.26 1.86
H 0.72 -0.12 2.70
H -0.06 1.83 1.54
H 1.13 1.61 0.25

Harmonic vibrations (cm^-1): 45, 86, 110, 146, 154, 226, 246, 313, 352, 368, 453, 529, 560, 631, 643, 681, 712, 778, 824, 871, 904, 936, 983, 987, 1052, 1070, 1142, 1186, 1208, 1210, 1230, 1252, 1263, 1282, 1307, 1322, 1336, 1353, 1370, 1484, 1498, 1499, 1523, 3054, 3064, 3077, 3085, 3116, 3132, 3141, 3146
Zero-point energy: 88.5 kcal/mol
Entropy at 298.15 K (vibrations below 60 cm^-1 counted as 60): 428.2 J/(mol K)
Rotational constants (GHz): 1.192, 0.641, 0.510